Geometry and vibrations of CCCC(=O)NCS(C)(=O)=O, C6H13NO3S (calculated, gas phase, Å, at the energy minimum)

Frequencies (harmonic, cm-1): 30, 45, 56, 71, 119, 173, 185, 222, 238, 273, 292, 322, 348, 395, 458, 470, 495, 536, 618, 662, 702, 765, 809, 874, 892, 913, 970, 971, 1020, 1071, 1091, 1104, 1154, 1173, 1225, 1258, 1271, 1305, 1328, 1357, 1377, 1381, 1409, 1418, 1440, 1453, 1459, 1469, 1492, 1507, 1515, 1547, 1751, 3035, 3036, 3058, 3066, 3079, 3081, 3098, 3118, 3122, 3158, 3172, 3185, 3648
Zero-point energy: 124.8 kcal/mol
Entropy at 298.15 K (vibrations below 60 cm^-1 counted as 60): 475.3 J/(mol K)
Rotational constants (GHz): 1.921, 0.507, 0.480

24
CCCC(=O)NCS(C)(=O)=O
H -3.358 0.948 1.430
H 2.945 -0.992 1.242
H 0.532 0.154 -1.726
O 2.888 1.201 -0.641
H -0.904 1.343 1.744
H -2.044 2.063 -0.427
C -2.463 1.060 -0.525
H -3.420 1.147 -1.037
C -1.319 0.341 1.614
O -0.600 -1.552 0.316
C -0.299 -0.558 0.951
C 1.408 -0.379 -2.083
C 2.079 -0.951 0.583
H 1.195 -1.435 -2.218
H 1.212 0.704 1.538
H -3.003 -0.615 0.712
N 1.006 -0.201 1.154
H -1.489 -0.066 2.613
H -1.802 0.473 -1.162
S 2.717 -0.198 -0.915
O 3.830 -0.994 -1.340
H 1.778 0.065 -3.004
C -2.626 0.399 0.836
H 1.738 -1.955 0.345